## Isomers (calculated, isolated molecules, 298.15 K)

### C18H22N2OS2 (±1.4 kJ/mol)

isomer,relative enthalpy (kJ/mol)
CN[C@H]1S[C@H](Oc2cccs2)CCC[C@@H]1/N=C\c1ccccc1,14
CN[C@H]1S[C@H](Oc2cccs2)CCC[C@H]1/N=C\c1ccccc1,7
CN[C@H]1S[C@@H](Oc2cccs2)CCC[C@H]1/N=C/c1ccccc1,5
CN[C@H]1S[C@H](Oc2cccs2)CCC[C@@H]1/N=C/c1ccccc1,0

### C9H5BrO2 (±2 kJ/mol)

isomer,relative enthalpy (kJ/mol)
C#Cc1ccc(Br)c(C(=O)O)c1,86
O=Cc1ccc2cc(Br)oc2c1,24
O=Cc1cc2ccc(Br)cc2o1,20
O=c1cc(Br)oc2ccccc12,0

### C5H7BO4 (±1.9 kJ/mol)

isomer,relative enthalpy (kJ/mol)
COC(=O)C=C=CB(O)O,150
OCOB(O)c1ccoc1,126
O=C(O)CC#CCB(O)O,116
O=C(O)C=C=CCB(O)O,112
CC(=O)CC(=C=O)B(O)O,65
OB(O)OCc1ccco1,0

### C11H11NSi (±1 kJ/mol)

isomer,relative enthalpy (kJ/mol)
C=C([SiH3])/C=C\c1ccc(C#N)cc1,19
C=C([SiH3])/C=C/c1ccc(C#N)cc1,0

### C7H15BO3 (±0.9 kJ/mol)

isomer,relative enthalpy (kJ/mol)
CC(C)(C)/C=C\OCB(O)O,3
CC(C)(C)/C=C/OCB(O)O,0

### C12H14ClN3O3 (±3 kJ/mol)

isomer,relative enthalpy (kJ/mol)
Cc1cccc(NC(=O)N(C=O)C2(Cl)CC2)c1NO,61
Cc1cc(Cc2nnc(Cl)o2)c(OCCO)nc1C,0